# Calculated bond strengths of CSc1cc(C2CC2)on1 (gas phase, 298.15 K, ±2 kJ/mol)

bond,radicals formed,bond dissociation enthalpy (kJ/mol)
C-S,[CH3] + [S]c1cc(C2CC2)on1,302
C-S,C[S] + [c]1cc(C2CC2)on1,383
C-H,[CH2]Sc1cc(C2CC2)on1 + [H],401
C-H,CSc1cc([C]2CC2)on1 + [H],416
C-H,CSc1cc(C2[CH]C2)on1 + [H],456
C-C,CSc1c[c]on1 + [CH]1CC1,508
C-H,CSc1[c]c(C2CC2)on1 + [H],509